Electron affinities of radicals (calculated, isolated molecules, 298.15 K, from a machine-learned potential, ±3 kJ/mol)

radical	anion	electron affinity (kJ/mol)
COC[N]S(=O)(=O)c1cccc(OC)c1	COC[N-]S(=O)(=O)c1cccc(OC)c1	329
CSC(OC(=O)O)(B(O)O)c1ncc(C)cc1C([NH])=O	CSC(OC(=O)O)(B(O)O)c1ncc(C)cc1C([NH-])=O	345
CSC(OC(=O)O)(B([O])O)c1ncc(C)cc1C(N)=O	CSC(OC(=O)O)(B([O-])O)c1ncc(C)cc1C(N)=O	391